Relaxed molecules, computed positions (Å). Atoms in the order of the SMILES, hydrogens last

NC[C@](N)(O)CCc1ccccc1

29
NC[C@](N)(O)CCc1ccccc1
N -1.875 -0.243 -0.970
C -1.779 0.322 0.376
C -1.218 1.739 0.298
N -1.262 2.315 1.615
O -2.047 2.487 -0.591
C 0.216 1.809 -0.232
C 1.267 0.998 0.536
C 1.343 -0.456 0.142
C 1.146 -1.472 1.076
C 1.202 -2.812 0.704
C 1.463 -3.158 -0.617
C 1.677 -2.156 -1.558
C 1.619 -0.819 -1.179
H -0.993 -0.665 -1.235
H -2.569 -0.977 -0.996
H -1.182 -0.275 1.066
H -2.788 0.403 0.785
H -2.223 2.353 1.929
H -0.933 3.271 1.573
H -2.248 1.877 -1.314
H 0.489 2.867 -0.222
H 0.201 1.512 -1.282
H 1.073 1.082 1.606
H 2.245 1.450 0.353
H 0.940 -1.208 2.106
H 1.041 -3.582 1.445
H 1.504 -4.198 -0.910
H 1.893 -2.415 -2.585
H 1.793 -0.048 -1.919

CO[P@](C)(=O)OCN(C)C

24
CO[P@](C)(=O)OCN(C)C
C 2.055 -1.313 1.093
O 0.769 -1.489 1.696
P -0.518 -1.332 0.793
C -1.795 -1.778 1.951
O -0.522 -2.076 -0.468
O -0.624 0.239 0.599
C -1.241 0.800 -0.617
N -0.333 1.495 -1.437
C 0.647 0.648 -2.096
C 0.279 2.642 -0.791
H 2.231 -0.257 0.894
H 2.119 -1.883 0.167
H 2.786 -1.678 1.806
H -1.720 -1.174 2.852
H -1.699 -2.831 2.203
H -2.762 -1.613 1.480
H -1.684 -0.023 -1.174
H -1.999 1.484 -0.245
H 1.137 1.220 -2.882
H 0.152 -0.215 -2.533
H 1.417 0.283 -1.405
H 0.992 2.352 -0.010
H 0.805 3.235 -1.537
H -0.494 3.261 -0.338